Calculated geometry (gas phase, Å, at the energy minimum)

20
C8H9ClO2
H -0.216 -2.600 -1.271
Cl 1.272 3.222 2.554
H -3.457 -4.632 0.535
H 1.588 4.111 0.406
C 0.162 -0.004 -0.409
H 2.972 3.154 0.939
H -1.576 -1.643 -1.798
O 1.905 2.079 -1.144
H 0.174 1.070 1.507
H 1.538 1.288 -1.619
H -1.689 -0.550 0.464
C 1.396 2.029 0.081
C 1.886 3.187 0.894
C -0.785 -1.053 0.114
O 0.578 -0.057 -1.573
C 0.553 1.054 0.500
H -0.337 -1.509 1.000
C -2.795 -3.917 0.116
C -1.128 -2.114 -0.924
C -2.042 -3.112 -0.374

Structure: C#CCCC(=O)/C=C(\O)CCl

32
C14H15FO2
O 0.595 0.388 0.004
F -0.874 3.750 4.437
C 0.474 0.446 -3.196
H 0.754 0.145 -5.427
H -0.117 -2.007 -1.878
C -2.152 2.034 3.482
H 1.209 2.391 3.772
H 1.069 -1.965 -4.129
C -1.080 -1.190 1.865
C 0.272 1.931 3.499
O -1.897 -2.077 2.496
H 0.435 1.456 -2.798
C -0.919 2.569 3.804
C -0.466 -1.613 0.744
H 2.120 0.880 -4.570
H 1.448 -2.290 -1.156
H 2.230 -0.059 -2.036
H -2.148 -1.708 3.347
C -2.186 0.804 2.834
C 1.375 -0.577 -2.471
H 2.772 -1.478 -4.019
H 1.138 0.206 2.574
C -1.003 0.140 2.502
H -0.543 0.060 -3.292
C 0.223 0.714 2.838
H -0.633 -2.645 0.463
C 0.752 -1.496 -1.451
H -3.139 0.374 2.558
C 1.288 0.182 -4.481
C 0.313 -0.782 -0.187
C 1.746 -1.154 -3.855
H -3.055 2.572 3.727

Structure: O=C(/C=C(/O)c1ccc(F)cc1)CC1CCC1

32
C14H15FO2
C 0.844 -2.416 4.529
F 0.203 3.751 -5.902
H -0.822 -1.649 -1.299
H -1.160 -2.006 2.877
C -0.408 0.117 -1.719
C -0.579 1.678 -5.133
C -0.318 -0.213 2.062
H -0.954 1.457 -6.122
H 0.585 0.398 2.162
C -0.469 -0.606 0.612
H -0.057 1.421 -0.079
C 0.983 -2.297 2.996
C -0.232 1.089 -2.811
H 1.752 -2.412 5.128
C -0.282 0.414 -0.392
C 0.416 2.310 -2.609
C 0.565 3.215 -3.649
H -1.210 -0.167 -4.242
H 1.071 4.159 -3.512
H 0.829 2.552 -1.640
O -0.722 -1.105 -2.129
H 0.241 -3.280 4.803
H 0.949 -3.202 2.396
H -1.157 0.448 2.308
H -0.865 -1.058 5.167
O -0.760 -1.774 0.311
H 0.619 -0.243 4.634
H 1.871 -1.721 2.727
C -0.718 0.780 -4.084
C -0.268 -1.392 3.002
C -0.007 -1.127 4.502
C 0.059 2.880 -4.893

Structure: O=C(/C=C(\O)c1ccc(F)cc1)CC1CCC1

24
C7H11BF2O3
H -0.058 -1.731 -0.971
H 1.329 2.456 -0.728
C 2.221 -0.515 -2.088
H 2.383 -0.812 -1.061
H -1.450 -0.976 -0.172
H 2.930 -0.848 -2.831
C 0.169 0.751 -1.439
H 0.707 -2.641 1.080
B -1.454 -0.288 2.669
H -0.847 0.631 -1.836
H 1.026 0.541 -3.456
O -1.561 0.835 1.912
O 0.279 0.147 -0.169
F -0.619 2.708 -0.404
C 0.012 -1.815 1.170
C -0.369 -1.135 -0.113
C 1.179 0.239 -2.428
C -0.453 -1.459 2.375
O -2.256 -0.417 3.764
H -2.818 0.353 3.873
C 0.371 2.235 -1.198
H -0.901 0.893 1.210
F 0.294 2.896 -2.379
H -0.114 -2.048 3.221

Structure: C=C[C@@H](OC/C=C\B(O)O)C(F)F